## Vibrations (calculated, isolated molecules, harmonic)

### CS(=O)(=O)C=C=CCCl, C5H7ClO2S

Harmonic vibrations (cm^-1): 36, 51, 58, 121, 180, 211, 270, 306, 339, 386, 425, 508, 530, 567, 698, 750, 765, 807, 868, 911, 976, 981, 1036, 1126, 1179, 1189, 1247, 1288, 1353, 1387, 1421, 1461, 1462, 1490, 2022, 3061, 3101, 3166, 3166, 3178, 3179, 3192
Zero-point energy: 3.127 eV
Entropy at 298.15 K (vibrations below 60 cm^-1 counted as 60): 428.5 J/(mol K)
Rotational constants (GHz): 3.681, 0.410, 0.408

### CS(=O)(=O)C=C=CCN, C5H9NO2S

Harmonic vibrations (cm^-1): 26, 35, 100, 150, 179, 215, 288, 297, 312, 353, 404, 434, 512, 559, 577, 720, 750, 806, 859, 872, 899, 976, 981, 1056, 1081, 1136, 1173, 1176, 1236, 1312, 1352, 1379, 1396, 1439, 1461, 1463, 1516, 1659, 2017, 3018, 3061, 3081, 3166, 3171, 3178, 3196, 3500, 3592
Zero-point energy: 3.851 eV
Entropy at 298.15 K (vibrations below 60 cm^-1 counted as 60): 421.8 J/(mol K)
Rotational constants (GHz): 2.976, 0.716, 0.680

### CS(=O)(=O)C=C=CCO, C5H8O3S

Harmonic vibrations (cm^-1): 41, 67, 106, 163, 187, 216, 300, 304, 353, 427, 432, 510, 537, 564, 587, 729, 748, 809, 867, 915, 978, 983, 1061, 1072, 1104, 1170, 1209, 1242, 1353, 1361, 1379, 1409, 1444, 1461, 1462, 1518, 2000, 3044, 3062, 3122, 3168, 3179, 3184, 3206, 3746
Zero-point energy: 3.520 eV
Entropy at 298.15 K (vibrations below 60 cm^-1 counted as 60): 413.5 J/(mol K)
Rotational constants (GHz): 2.808, 0.840, 0.777

### CS(=O)(=O)C=C=CS(C)(=O)=O, C5H8O4S2

Harmonic vibrations (cm^-1): 35, 40, 56, 128, 138, 221, 223, 262, 269, 302, 326, 352, 361, 431, 439, 495, 522, 552, 575, 691, 747, 755, 790, 793, 837, 978, 985, 985, 991, 1068, 1172, 1184, 1194, 1339, 1355, 1357, 1388, 1393, 1457, 1461, 1465, 1468, 2017, 3055, 3055, 3164, 3164, 3172, 3172, 3210, 3210
Zero-point energy: 3.645 eV
Entropy at 298.15 K (vibrations below 60 cm^-1 counted as 60): 455.3 J/(mol K)
Rotational constants (GHz): 2.054, 0.465, 0.455

### CS(=O)(=O)C=C=Cc1ccc([N+](=O)[O-])cc1, C10H9NO4S

Harmonic vibrations (cm^-1): 17, 25, 31, 55, 77, 104, 160, 200, 216, 274, 281, 324, 336, 346, 377, 411, 418, 482, 515, 524, 537, 578, 638, 686, 687, 724, 747, 773, 805, 823, 847, 866, 874, 891, 976, 980, 985, 998, 1034, 1081, 1124, 1134, 1179, 1200, 1216, 1238, 1321, 1343, 1352, 1385, 1386, 1401, 1459, 1461, 1462, 1537, 1585, 1647, 1653, 2004, 3061, 3161, 3166, 3178, 3184, 3191, 3196, 3237, 3237
Zero-point energy: 4.860 eV
Entropy at 298.15 K (vibrations below 60 cm^-1 counted as 60): 519.1 J/(mol K)
Rotational constants (GHz): 1.400, 0.175, 0.162

### C[S@](=O)C=C=CB(O)O, C4H7BO3S

Harmonic vibrations (cm^-1): 46, 84, 138, 145, 157, 247, 298, 337, 353, 386, 435, 533, 544, 591, 627, 693, 709, 737, 801, 824, 858, 960, 975, 1036, 1066, 1077, 1150, 1189, 1294, 1334, 1384, 1453, 1464, 1468, 1965, 3044, 3152, 3162, 3164, 3212, 3554, 3852
Zero-point energy: 3.131 eV
Entropy at 298.15 K (vibrations below 60 cm^-1 counted as 60): 411.9 J/(mol K)
Rotational constants (GHz): 2.840, 0.800, 0.721